Bond dissociation enthalpies of COc1cccc(OCc2ccccc2)c1 (calculated, gas phase, 298.15 K, ±0.6 kcal/mol)

bond	radicals formed	bond dissociation enthalpy (kcal/mol)
C-H	COc1cc[c]c(OCc2ccccc2)c1 + [H]	113.6
C-H	COc1[c]ccc(OCc2ccccc2)c1 + [H]	113.6
C-H	COc1[c]c(OCc2ccccc2)ccc1 + [H]	113.5
C-H	COc1cccc(OCc2cc[c]cc2)c1 + [H]	112.9
C-H	COc1cccc(OCc2c[c]ccc2)c1 + [H]	112.6
C-H	COc1cccc(OCc2[c]cccc2)c1 + [H]	112.6
C-H	COc1c[c]cc(OCc2ccccc2)c1 + [H]	112.4
C-O	COc1c[c]ccc1 + [O]Cc1ccccc1	101.9
C-O	C[O] + [c]1cccc(OCc2ccccc2)c1	101.8
C-C	[CH2]Oc1cccc(OC)c1 + [c]1ccccc1	100.3
C-H	[CH2]Oc1cccc(OCc2ccccc2)c1 + [H]	97.6
C-H	COc1cccc(O[CH]c2ccccc2)c1 + [H]	84.7
C-O	[CH3] + [O]c1cccc(OCc2ccccc2)c1	64.0
C-O	COc1cccc([O])c1 + [CH2]c1ccccc1	53.0